Calculated positions (Å) and forces (eV/Å, ±0.009), a distorted molecule. Atoms in the order of the SMILES, hydrogens last

## C[Si](C)(C)COC(=O)/C=C/Br

Energy above the relaxed shape: 9.34 eV

24
positions, forces
C 2.81 1.27 1.21 -5.86 -2.52 3.69
Si 1.21 0.61 0.05 2.07 4.70 1.89
C 1.00 2.01 -1.26 0.15 -4.98 -2.45
C 1.51 -1.03 -0.65 0.98 -1.25 2.50
C -0.34 0.80 1.14 2.66 -1.33 3.44
O -1.45 0.43 0.47 -2.90 -1.63 -2.52
C -1.73 -0.91 0.43 -4.19 4.14 -2.97
O -1.29 -1.76 1.08 2.77 -2.97 2.53
C -2.96 -1.12 -0.48 2.14 -7.15 2.92
C -3.31 -2.54 -0.42 -25.05 43.86 -18.20
Br -4.95 -2.83 -1.56 1.55 -0.32 1.21
H 2.89 0.39 2.12 -0.34 2.68 -2.02
H 2.57 2.30 1.63 0.68 -1.44 -0.53
H 3.66 1.12 0.72 3.77 0.10 -2.25
H 0.90 2.99 -1.06 -0.55 3.15 1.55
H 1.91 1.99 -1.94 -1.19 -0.30 0.45
H 0.06 1.68 -1.85 1.57 0.63 0.46
H 1.64 -1.75 0.24 -0.44 0.98 -1.35
H 2.49 -1.06 -1.14 -0.49 -0.02 -0.59
H 0.63 -1.28 -1.18 -0.36 -0.81 -1.09
H -0.54 1.74 1.65 0.36 0.36 -0.49
H -0.29 0.06 2.01 0.54 0.78 -0.64
H -3.37 -0.31 -0.97 -1.28 1.12 -1.03
H -2.96 -3.10 -0.20 23.42 -37.78 15.51